**Computed bonds broken and formed (isolated molecules, 298.15 K, bond dissociation enthalpies in kJ/mol, from a machine-learned potential, ±1.9 kJ/mol)**

C#CCC=CC=O + Cl (hydrogen chloride) → O=CCl + C#CCC=C (allylacetylene); broken C-C in C#CCC=CC=O 411.9, Cl-H in Cl (hydrogen chloride) 431.1; formed C-Cl in O=CCl 347.1, C-H in C#CCC=C (allylacetylene) 468.9; ΔH 843.0 - 816.0 = 27.0 kJ/mol